Bond dissociation enthalpy by substituent, calculated (gas phase, 298.15 K, ±0.02 eV)

substituent: molecule, product, bond dissociation enthalpy (eV)
mercapto: CCc1cccc2ccc(S)cc12, CCc1c[c]cc2ccc(S)cc12 + [H], 4.891
nitro: CCc1cccc2ccc([N+](=O)[O-])cc12, CCc1c[c]cc2ccc([N+](=O)[O-])cc12 + [H], 4.892
acetyl: CCc1cccc2ccc(C(C)=O)cc12, CCc1c[c]cc2ccc(C(C)=O)cc12 + [H], 4.885
isopropyl: CCc1cccc2ccc(C(C)C)cc12, CCc1c[c]cc2ccc(C(C)C)cc12 + [H], 4.883
fluoro: CCc1cccc2ccc(F)cc12, CCc1c[c]cc2ccc(F)cc12 + [H], 4.893
dimethylamino: CCc1cccc2ccc(N(C)C)cc12, CCc1c[c]cc2ccc(N(C)C)cc12 + [H], 4.889
trifluoromethyl: CCc1cccc2ccc(C(F)(F)F)cc12, CCc1c[c]cc2ccc(C(F)(F)F)cc12 + [H], 4.889
hydroxy: CCc1cccc2ccc(O)cc12, CCc1c[c]cc2ccc(O)cc12 + [H], 4.895
carboxy: CCc1cccc2ccc(C(=O)O)cc12, CCc1c[c]cc2ccc(C(=O)O)cc12 + [H], 4.884
cyano: CCc1cccc2ccc(C#N)cc12, CCc1c[c]cc2ccc(C#N)cc12 + [H], 4.892
tert-butyl: CCc1cccc2ccc(C(C)(C)C)cc12, CCc1c[c]cc2ccc(C(C)(C)C)cc12 + [H], 4.882
aminomethyl: CCc1cccc2ccc(CN)cc12, CCc1c[c]cc2ccc(CN)cc12 + [H], 4.882